Conformers, computed (isolated molecules, atoms numbered as in the SMILES, hydrogens last, from a machine-learned potential, ±0.4 kJ/mol)

CO[C@@H]1O[C@@H](NN)[C@@H]2[C@H]1CC[C@@]2(F)C(=O)O

| conformer | shape | energy above the lowest (kJ/mol) |
| --- | --- | --- |
| 1 | C1-O2-C3-O4 -61°; O4-C5-N6-N7 -71°; C5-N6-N7-H23 85°; C11-C12-C14-O15 61°; C12-C14-O16-H31 -180° | 0.00 |
| 2 | C1-O2-C3-O4 -65°; O4-C5-N6-N7 -65°; C5-N6-N7-H23 36°; C11-C12-C14-O15 64°; C12-C14-O16-H31 -180° | 0.08 |
| 3 | C1-O2-C3-O4 -62°; O4-C5-N6-N7 -70°; C5-N6-N7-H23 84°; C11-C12-C14-O15 -115°; C12-C14-O16-H31 -180° | 1.70 |
| 4 | C1-O2-C3-O4 -64°; O4-C5-N6-N7 -63°; C5-N6-N7-H23 -82°; C11-C12-C14-O15 -113°; C12-C14-O16-H31 -179° | 3.55 |
| 5 | C1-O2-C3-O4 -67°; O4-C5-N6-N7 54°; C5-N6-N7-H23 -55°; C11-C12-C14-O15 29°; C12-C14-O16-H31 -13° | 5.61 |

CC(=O)c1cnccc1C(N)=O

| conformer | shape | energy above the lowest (kJ/mol) |
| --- | --- | --- |
| 1 | C1-C2-C4-C5 51°; C8-C9-C10-N11 144°; C9-C10-N11-H19 10°; hydrogen bond N11-H···O3 1.88 Å | 0.00 |
| 2 | C1-C2-C4-C5 -136°; C8-C9-C10-N11 41°; C9-C10-N11-H19 14° | 6.21 |

C=C(C)C[C@@H](C)CC=O

| conformer | shape | energy above the lowest (kJ/mol) |
| --- | --- | --- |
| 1 | C1-C2-C4-C5 118°; C2-C4-C5-C6 176°; C4-C5-C7-C8 166°; C5-C7-C8-O9 -8° | 0.00 |
| 2 | C1-C2-C4-C5 116°; C2-C4-C5-C6 176°; C4-C5-C7-C8 171°; C5-C7-C8-O9 122° | 2.74 |
| 3 | C1-C2-C4-C5 115°; C2-C4-C5-C6 -178°; C4-C5-C7-C8 -60°; C5-C7-C8-O9 -2° | 3.42 |
| 4 | C1-C2-C4-C5 -119°; C2-C4-C5-C6 59°; C4-C5-C7-C8 173°; C5-C7-C8-O9 125° | 4.04 |
| 5 | C1-C2-C4-C5 14°; C2-C4-C5-C6 70°; C4-C5-C7-C8 72°; C5-C7-C8-O9 5° | 6.91 |

FC(F)(F)O/C=C/OCCCl

| conformer | shape | energy above the lowest (kJ/mol) |
| --- | --- | --- |
| 1 | F1-C2-O5-C6 60°; C2-O5-C6-C7 -179°; C6-C7-O8-C9 0°; C7-O8-C9-C10 180°; O8-C9-C10-Cl11 -179° | 0.00 |
| 2 | F1-C2-O5-C6 63°; C2-O5-C6-C7 -123°; C6-C7-O8-C9 155°; C7-O8-C9-C10 -79°; O8-C9-C10-Cl11 -180° | 3.92 |
| 3 | F1-C2-O5-C6 -59°; C2-O5-C6-C7 -125°; C6-C7-O8-C9 156°; C7-O8-C9-C10 173°; O8-C9-C10-Cl11 -179° | 4.71 |
| 4 | F1-C2-O5-C6 60°; C2-O5-C6-C7 178°; C6-C7-O8-C9 0°; C7-O8-C9-C10 -81°; O8-C9-C10-Cl11 179° | 5.06 |
| 5 | F1-C2-O5-C6 180°; C2-O5-C6-C7 -157°; C6-C7-O8-C9 132°; C7-O8-C9-C10 -69°; O8-C9-C10-Cl11 -61° | 7.00 |

FC(F)(F)O/C=C\OCCCl

| conformer | shape | energy above the lowest (kJ/mol) |
| --- | --- | --- |
| 1 | F1-C2-O5-C6 60°; C2-O5-C6-C7 168°; C6-C7-O8-C9 159°; C7-O8-C9-C10 -79°; O8-C9-C10-Cl11 -179° | 0.00 |
| 2 | F1-C2-O5-C6 179°; C2-O5-C6-C7 171°; C6-C7-O8-C9 168°; C7-O8-C9-C10 178°; O8-C9-C10-Cl11 179° | 0.40 |
| 3 | F1-C2-O5-C6 178°; C2-O5-C6-C7 174°; C6-C7-O8-C9 172°; C7-O8-C9-C10 -95°; O8-C9-C10-Cl11 70° | 1.29 |
| 4 | F1-C2-O5-C6 -180°; C2-O5-C6-C7 165°; C6-C7-O8-C9 2°; C7-O8-C9-C10 79°; O8-C9-C10-Cl11 177° | 1.88 |
| 5 | F1-C2-O5-C6 -179°; C2-O5-C6-C7 179°; C6-C7-O8-C9 -1°; C7-O8-C9-C10 -180°; O8-C9-C10-Cl11 180° | 2.22 |

C[S@@](=O)/C=C\c1ccc(N)cc1

| conformer | shape | energy above the lowest (kJ/mol) |
| --- | --- | --- |
| 1 | C1-S2-C4-C5 156°; C4-C5-C6-C7 -149°; C8-C9-N10-H20 -25° | 0.00 |
| 2 | C1-S2-C4-C5 76°; C4-C5-C6-C7 -166°; C8-C9-N10-H20 -25° | 0.49 |
| 3 | C1-S2-C4-C5 78°; C4-C5-C6-C7 -168°; C8-C9-N10-H20 158° | 0.79 |
| 4 | C1-S2-C4-C5 112°; C4-C5-C6-C7 30°; C8-C9-N10-H20 -26° | 3.95 |
| 5 | C1-S2-C4-C5 -61°; C4-C5-C6-C7 -21°; C8-C9-N10-H20 -157° | 7.34 |